**Reaction enthalpies from bond strengths, computed (gas phase, 298.15 K, bond dissociation enthalpies in kcal/mol, ±0.5 kcal/mol)**

C#Cc1ncccc1Cl + OO -> C#CO + Oc1ncccc1Cl
Broken: C-C in C#Cc1ncccc1Cl 133.2, O-O in OO 50.1
Formed: C-O in C#CO 122.4, C-O in Oc1ncccc1Cl 114.5
ΔH = 183.3 - 236.9 = -53.6 kcal/mol

C#Cc1ncccc1F + C -> CF + C#Cc1ccccn1
Broken: F-C in C#Cc1ncccc1F 125.1, C-H in C 104.7
Formed: F-C in CF 110.3, C-H in C#Cc1ccccn1 113.8
ΔH = 229.8 - 224.1 = 5.7 kcal/mol

C=C(C)c1ccccn1 + OO -> C=C(C)O + Oc1ccccn1
Broken: C-C in C=C(C)c1ccccn1 109.2, O-O in OO 50.1
Formed: C-O in C=C(C)O 109.7, C-O in Oc1ccccn1 115.0
ΔH = 159.3 - 224.7 = -65.4 kcal/mol